Effects of one substituent (computed, isolated molecules, 298.15 K, machine-learned potential, ±2 kJ/mol)

**Bond dissociation enthalpy**

substituent: molecule; product; bond dissociation enthalpy (kJ/mol)
H: O=C1CCCCN1c1ccccc1; O=C1[CH]CCCN1c1ccccc1 + [H]; 387.7
acetyl: CC(=O)C1CCN(c2ccccc2)C(=O)C1; CC(=O)C1[CH]C(=O)N(c2ccccc2)CC1 + [H]; 390.7
carboxy: O=C(O)C1CCN(c2ccccc2)C(=O)C1; O=C(O)C1[CH]C(=O)N(c2ccccc2)CC1 + [H]; 391.2
acetamido: CC(=O)NC1CCN(c2ccccc2)C(=O)C1; CC(=O)NC1[CH]C(=O)N(c2ccccc2)CC1 + [H]; 392.5
fluoro: O=C1CC(F)CCN1c1ccccc1; O=C1[CH]C(F)CCN1c1ccccc1 + [H]; 399.2

**Deprotonation enthalpy**

substituent: molecule; product; deprotonation enthalpy (kJ/mol)
carbamoyl: NC(=O)CNCO; NC(=O)C[N-]CO; 1535.2
methoxycarbonyl: COC(=O)CNCO; COC(=O)C[N-]CO; 1569.3
amino: NCNCO; NC[N-]CO; 1570.7
dimethylamino: CN(C)CNCO; CN(C)C[N-]CO; 1583.7
methyl: CCNCO; CC[N-]CO; 1593.4

trifluoromethyl: O=CCNS(=O)(=O)CC(F)(F)F; O=CC[N-]S(=O)(=O)CC(F)(F)F; 1383.2
fluoro: O=CCNS(=O)(=O)CF; O=CC[N-]S(=O)(=O)CF; 1394.9
ethynyl: C#CCS(=O)(=O)NCC=O; C#CCS(=O)(=O)[N-]CC=O; 1401.8
mercapto: O=CCNS(=O)(=O)CS; O=CC[N-]S(=O)(=O)CS; 1402.5
acetoxy: CC(=O)OCS(=O)(=O)NCC=O; CC(=O)OCS(=O)(=O)[N-]CC=O; 1410.2